Computed reaction enthalpies from bond strengths (isolated molecules, 298.15 K, bond dissociation enthalpies in kJ/mol, from a machine-learned potential, ±2 kJ/mol)

CSc1cc(C)ccn1 + ClCl (chlorine) -> CSc1cc(C)cc(Cl)n1 + Cl (hydrogen chloride)
Broken: C-H in CSc1cc(C)ccn1 450.4, Cl-Cl in ClCl (chlorine) 242.0
Formed: C-Cl in CSc1cc(C)cc(Cl)n1 391.3, H-Cl in Cl (hydrogen chloride) 431.1
ΔH = 692.4 - 822.4 = -130.0 kJ/mol

CSc1cc(N)ccn1 + N (ammonia) -> Nc1ccnc(N)c1 + CS (methanethiol)
Broken: C-S in CSc1cc(N)ccn1 353.5, N-H in N (ammonia) 448.6
Formed: C-N in Nc1ccnc(N)c1 439.0, S-H in CS (methanethiol) 360.3
ΔH = 802.1 - 799.3 = 2.8 kJ/mol